Geometry and vibrations of CC(=O)OCOC(=O)NCC(C)C, C8H15NO4, computed (isolated molecules, Å, at the energy minimum)

Harmonic vibrations (cm^-1): 22, 30, 48, 60, 68, 71, 84, 138, 196, 223, 246, 264, 294, 306, 356, 392, 415, 443, 458, 527, 594, 624, 674, 700, 791, 834, 848, 868, 933, 957, 970, 991, 1007, 1055, 1073, 1081, 1157, 1170, 1190, 1197, 1206, 1247, 1279, 1312, 1344, 1353, 1384, 1403, 1409, 1413, 1426, 1455, 1480, 1480, 1487, 1492, 1496, 1502, 1512, 1520, 1562, 1805, 1818, 3024, 3027, 3040, 3053, 3067, 3097, 3102, 3110, 3113, 3117, 3129, 3142, 3183, 3204, 3669
Zero-point energy: 6.436 eV
Entropy at 298.15 K (vibrations below 60 cm^-1 counted as 60): 525.2 J/(mol K)
Rotational constants (GHz): 1.384, 0.354, 0.321

28
CC(=O)OCOC(=O)NCC(C)C
C -1.9218 3.8871 0.6966
C -1.7388 3.2601 -0.6505
O -2.6042 3.0621 -1.4587
O -0.4353 2.9308 -0.8478
C -0.1513 2.2666 -2.0650
O -0.4372 0.8962 -1.9508
C 0.5576 0.1470 -1.3826
O 1.6594 0.5645 -1.1188
N 0.1229 -1.1139 -1.1951
C 0.9565 -2.0968 -0.5337
C 0.9639 -1.9803 0.9881
C 1.9471 -2.9901 1.5631
C -0.4289 -2.1812 1.5679
H -1.1905 4.6780 0.8430
H -1.7509 3.1337 1.4638
H -2.9301 4.2757 0.7797
H 0.9052 2.4222 -2.2459
H -0.7901 2.6423 -2.8550
H -0.8453 -1.2988 -1.3792
H 1.9705 -1.9791 -0.9137
H 0.5995 -3.0857 -0.8275
H 1.3095 -0.9722 1.2303
H 1.9989 -2.9098 2.6480
H 2.9501 -2.8381 1.1647
H 1.6373 -4.0088 1.3197
H -0.8022 -3.1804 1.3314
H -1.1365 -1.4509 1.1757
H -0.4153 -2.0801 2.6525